**Calculated bond dissociation enthalpy by substituent (isolated molecules, 298.15 K, ±1.9 kJ/mol)**

| substituent | molecule | product | bond dissociation enthalpy (kJ/mol) |
| --- | --- | --- | --- |
| H | CC#Cc1ccc[nH]1 | CC#CC1=CC=C[N]1 + [H] | 383 |
| aminomethyl | CC#Cc1ccc(CN)[nH]1 | CC#CC1=CC=C(CN)[N]1 + [H] | 378 |
| chloro | CC#Cc1ccc(Cl)[nH]1 | CC#CC1=CC=C(Cl)[N]1 + [H] | 362 |
| isopropyl | CC#Cc1ccc(C(C)C)[nH]1 | CC#CC1=CC=C(C(C)C)[N]1 + [H] | 370 |
| allyl | C=CCc1ccc(C#CC)[nH]1 | C=CCC1=CC=C(C#CC)[N]1 + [H] | 374 |
| cyanomethyl | CC#Cc1ccc(CC#N)[nH]1 | CC#CC1=CC=C(CC#N)[N]1 + [H] | 372 |